Bond strengths, computed (gas phase, 298.15 K, machine-learned potential, ±2 kJ/mol)

OC(CBr)CC(F)(F)F

bond: radicals formed | bond dissociation enthalpy (kJ/mol)
C-Br: [CH2]C(O)CC(F)(F)F + bromine atom, [Br] | 302.1
C-C: O[CH]CBr + [CH2]C(F)(F)F | 355.5
C-C: O[CH]CC(F)(F)F + [CH2]Br | 362.4
C-H: O[C](CBr)CC(F)(F)F + hydrogen atom, [H] | 379.7
C-O: hydroxyl radical, [OH] + FC(F)(F)C[CH]CBr | 388.1
C-C: [CH2]C(O)CBr + F[C](F)F | 418.6
C-H: OC([CH]Br)CC(F)(F)F + hydrogen atom, [H] | 420.6
C-H: OC([CH]C(F)(F)F)CBr + hydrogen atom, [H] | 430.3
O-H: [O]C(CBr)CC(F)(F)F + hydrogen atom, [H] | 457.0
C-F: OC(CBr)C[C](F)F + fluorine atom, [F] | 530.3

COC(=O)c1cnccc1C(C)C

C-C: C[CH]c1ccncc1C(=O)OC + methyl radical, [CH3] | 320.7
C-O: methyl radical, [CH3] + CC(C)c1ccncc1C([O])=O | 364.7
C-H: COC(=O)c1cnccc1[C](C)C + hydrogen atom, [H] | 373.5
C-O: methoxy radical, C[O] + CC(C)c1ccncc1[C]=O | 412.7
C-H: [CH2]OC(=O)c1cnccc1C(C)C + hydrogen atom, [H] | 415.6
C-C: COC(=O)c1[c]ccnc1 + isopropyl radical, C[CH]C | 417.9
C-H: [CH2]C(C)c1ccncc1C(=O)OC + hydrogen atom, [H] | 426.9
C-C: CO[C]=O + CC(C)c1[c]cncc1 | 439.9
C-H: COC(=O)c1cn[c]cc1C(C)C + hydrogen atom, [H] | 450.0
C-H: COC(=O)c1[c]nccc1C(C)C + hydrogen atom, [H] | 450.4
C-H: COC(=O)c1cnc[c]c1C(C)C + hydrogen atom, [H] | 469.8

CC(=O)CCOC(=N)C[SiH3]

C-O: [CH2]CC(C)=O + N=C([O])C[SiH3] | 331.1
C-Si: [CH2]C(=N)OCCC(C)=O + [SiH3] | 339.3
C-C: [CH2]C(C)=O + [CH2]OC(=N)C[SiH3] | 350.3
C-C: acetyl radical, C[C]=O + [CH2]COC(=N)C[SiH3] | 351.4
C-C: methyl radical, [CH3] + N=C(C[SiH3])OCC[C]=O | 354.2
C-C: CC(=O)CCO[C]=N + [CH2][SiH3] | 388.0
Si-H: CC(=O)CCOC(=N)C[SiH2] + hydrogen atom, [H] | 388.1
C-H: CC(=O)[CH]COC(=N)C[SiH3] + hydrogen atom, [H] | 390.7
C-H: CC(=O)CCOC(=N)[CH][SiH3] + hydrogen atom, [H] | 390.9
C-H: [CH2]C(=O)CCOC(=N)C[SiH3] + hydrogen atom, [H] | 403.1
C-O: CC(=O)CC[O] + N=[C]C[SiH3] | 408.4
C-H: CC(=O)C[CH]OC(=N)C[SiH3] + hydrogen atom, [H] | 409.8
N-H: CC(=O)CCOC(=[N])C[SiH3] + hydrogen atom, [H] | 411.2

O=CCN=CCCO

C-N: [CH2]C=O + [N]=CCCO | 284.7
C-C: formyl radical, [CH]=O + [CH2]N=CCCO | 296.0
C-C: [CH2]C=NCC=O + [CH2]O | 326.5
C-H: O=C[CH]N=CCCO + hydrogen atom, [H] | 338.9
C-H: O=CCN=C[CH]CO + hydrogen atom, [H] | 374.0
C-H: O=[C]CN=CCCO + hydrogen atom, [H] | 375.2
C-C: [CH]=NCC=O + [CH2]CO | 392.7
C-H: O=CCN=CC[CH]O + hydrogen atom, [H] | 396.3
C-O: [CH2]CC=NCC=O + hydroxyl radical, [OH] | 404.7
C-H: O=CCN=[C]CCO + hydrogen atom, [H] | 409.1
O-H: [O]CCC=NCC=O + hydrogen atom, [H] | 453.0

CC(=O)NCO[SiH2]c1ccco1

C-C: methyl radical, [CH3] + O=[C]NCO[SiH2]c1ccco1 | 371.3
Si-H: CC(=O)NCO[SiH]c1ccco1 + hydrogen atom, [H] | 389.4
C-O: [CH2]NC(C)=O + [O][SiH2]c1ccco1 | 392.1
C-H: CC(=O)N[CH]O[SiH2]c1ccco1 + hydrogen atom, [H] | 396.4
C-N: acetyl radical, C[C]=O + [NH]CO[SiH2]c1ccco1 | 404.0
C-N: CC([NH])=O + [CH2]O[SiH2]c1ccco1 | 404.4
C-H: [CH2]C(=O)NCO[SiH2]c1ccco1 + hydrogen atom, [H] | 411.9
N-H: CC(=O)[N]CO[SiH2]c1ccco1 + hydrogen atom, [H] | 460.1
C-Si: CC(=O)NCO[SiH2] + [c]1ccco1 | 462.4
O-Si: CC(=O)NC[O] + [SiH2]c1ccco1 | 477.9
C-H: CC(=O)NCO[SiH2]c1cc[c]o1 + hydrogen atom, [H] | 498.9
C-H: CC(=O)NCO[SiH2]c1[c]cco1 + hydrogen atom, [H] | 500.7
C-H: CC(=O)NCO[SiH2]c1c[c]co1 + hydrogen atom, [H] | 501.5

C#Cc1cccc2cc(C(=O)OC)[nH]c12

C-O: C#Cc1cccc2cc(C([O])=O)[nH]c12 + methyl radical, [CH3] | 375.7
N-H: C#Cc1cccc2c1[N]C(C(=O)OC)=C2 + hydrogen atom, [H] | 414.6
C-H: C#Cc1cccc2cc(C(=O)O[CH2])[nH]c12 + hydrogen atom, [H] | 415.4
C-O: C#Cc1cccc2cc([C]=O)[nH]c12 + methoxy radical, C[O] | 423.8
C-H: C#Cc1c[c]cc2cc(C(=O)OC)[nH]c12 + hydrogen atom, [H] | 474.3
C-H: C#Cc1cc[c]c2cc(C(=O)OC)[nH]c12 + hydrogen atom, [H] | 475.0
C-H: C#Cc1[c]ccc2cc(C(=O)OC)[nH]c12 + hydrogen atom, [H] | 478.1
C-C: C#Cc1cccc2c[c][nH]c12 + CO[C]=O | 486.9
C-H: C#Cc1cccc2[c]c(C(=O)OC)[nH]c12 + hydrogen atom, [H] | 505.1
C-H: [C]#Cc1cccc2cc(C(=O)OC)[nH]c12 + hydrogen atom, [H] | 534.6
C-C: [C]#C + COC(=O)c1cc2ccc[c]c2[nH]1 | 595.5